Calculated conformers (gas phase, atoms numbered as in the SMILES, hydrogens last, from a machine-learned potential, ±0.004 eV)

**O=C=NCCl**

| conformer | shape | relative energy (eV) |
| --- | --- | --- |
| 1 | C2-N3-C4-Cl5 -18° | 0.000 |
| 2 | C2-N3-C4-Cl5 -180° | 0.095 |

**O=C=NCOc1ccccc1**

| conformer | shape | relative energy (eV) |
| --- | --- | --- |
| 1 | C2-N3-C4-O5 -27°; N3-C4-O5-C6 -75°; C4-O5-C6-C7 6° | 0.000 |
| 2 | C2-N3-C4-O5 32°; N3-C4-O5-C6 76°; C4-O5-C6-C7 171° | 0.000 |
| 3 | C2-N3-C4-O5 -38°; N3-C4-O5-C6 -77°; C4-O5-C6-C7 12° | 0.002 |
| 4 | C2-N3-C4-O5 -2°; N3-C4-O5-C6 180°; C4-O5-C6-C7 0° | 0.056 |

**O=C=NC[N+](=O)[O-]**

| conformer | shape | relative energy (eV) |
| --- | --- | --- |
| 1 | C2-N3-C4-N5 -9°; N3-C4-N5-O6 -176° | 0.000 |
| 2 | C2-N3-C4-N5 -180°; N3-C4-N5-O6 -91° | 0.210 |

**O=C=NCc1ccc(C(F)(F)F)cc1**

| conformer | shape | relative energy (eV) |
| --- | --- | --- |
| 1 | C2-N3-C4-C5 9°; N3-C4-C5-C6 -75°; C7-C8-C9-F10 -158° | 0.000 |
| 2 | C2-N3-C4-C5 -149°; N3-C4-C5-C6 -86°; C7-C8-C9-F10 -84° | 0.046 |
| 3 | C2-N3-C4-C5 -180°; N3-C4-C5-C6 -89°; C7-C8-C9-F10 -31° | 0.049 |